Bonds broken and formed, computed (isolated molecules, 298.15 K, bond dissociation enthalpies in kcal/mol, machine-learned potential, ±0.5 kcal/mol)

FC(F)CCBr + O → OC(CBr)C(F)F + [H][H]: ΔH 20.3 kcal/mol
  broken: C-H in FC(F)CCBr 99.8, O-H in O 118.6
  formed: C-O in OC(CBr)C(F)F 94.0, H-H in [H][H] 104.1

COC(=O)CC(C)Cc1ccccc1 + BrBr → BrCc1ccccc1 + COC(=O)CC(C)Br: ΔH -6.2 kcal/mol
  broken: C-C in COC(=O)CC(C)Cc1ccccc1 77.2, Br-Br in BrBr 46.0
  formed: C-Br in BrCc1ccccc1 58.5, C-Br in COC(=O)CC(C)Br 70.9